# Calculated reaction enthalpies from bond strengths (isolated molecules, 298.15 K, bond dissociation enthalpies in kcal/mol, ±0.5 kcal/mol)

C=C(Br)C1CCCC1 + O → C=C(O)C1CCCC1 + Br: ΔH 2.0 kcal/mol
  broken: C-Br in C=C(Br)C1CCCC1 79.9, O-H in O 118.6
  formed: C-O in C=C(O)C1CCCC1 109.3, Br-H in Br 87.2

CC#CCC1CC1 + CCl → C + ClCC#CCC1CC1: ΔH -0.5 kcal/mol
  broken: H-C in CC#CCC1CC1 90.7, C-Cl in CCl 83.6
  formed: H-C in C 104.7, C-Cl in ClCC#CCC1CC1 70.1

C1CC(C2CO2)C1 + OO → OC1CCC1 + OC1CO1: ΔH -55.5 kcal/mol
  broken: C-C in C1CC(C2CO2)C1 97.6, O-O in OO 50.1
  formed: C-O in OC1CCC1 97.7, C-O in OC1CO1 105.5